Calculated isomers (isolated molecules, 298.15 K):

C13H13ClN2 (±0.011 eV)

isomer: enthalpy above the lowest of these (eV)
C=C[C@H](N/C=C\CCl)c1ccc(C#N)cc1: 0.000
C=C[C@H](N/C=C/CCl)c1ccc(C#N)cc1: 0.037

C14H19NO2S (±0.012 eV)

C[C@H]1CO[C@H](Oc2ccccc2)[C@@H]2SCNC[C@H]21: 0.000
C[C@H]1CO[C@H](Oc2ccccc2)[C@H]2SCNC[C@H]21: 0.203
C[C@H]1CO[C@H](Oc2ccccc2)[C@@H]2SCNC[C@@H]21: 0.258
C[C@H]1CO[C@@H](Oc2ccccc2)[C@H]2SCNC[C@H]21: 0.320

C6H9NO4 (±0.009 eV)

CCC(=O)O/N=C/C(=O)OC: 0.000
CCC(=O)O/N=C\C(=O)OC: 0.135

C6H9NOS (±0.018 eV)

CC(=O)CSCCC#N: 0.000
C#CCSCNC(C)=O: 1.107
N#CCCSC[C@H]1CO1: 1.250
C#CN1CCO[C@H](S)C1: 2.341
C#C[C@H]1CN(S)CCO1: 2.535

C14H15ClN2O4 (±0.04 eV)

CO[C@@H]1OC[C@@H](Cc2c(Cl)ccc(C(N)=O)c2C#N)CO1: 0.000
COc1c(Cl)cc(C(=O)O)nc1C#C[C@]1(CCO)C[N@]1C: 2.709

C19H21N3O2 (±0.015 eV)

C#Cc1c(C=C)ncc(C#C[C@H]2CO[C@@H]3NNC[C@@H]3C2)c1CCO: 0.000
C#Cc1c(C=C)ncc(C#C[C@H]2CO[C@H]3NNC[C@H]3C2)c1CCO: 0.019
C#Cc1c(C=C)ncc(C#C[C@H]2CO[C@@H]3NNC[C@H]3C2)c1CCO: 0.126
C#Cc1c(C=C)ncc(C#C[C@H]2CO[C@H]3NNC[C@@H]3C2)c1CCO: 0.344